# Conformers of C[S@](=O)/C=C/C=C\C=C\Oc1ccccc1 (calculated, gas phase, atoms numbered as in the SMILES, hydrogens last, machine-learned potential, ±0.4 kJ/mol)

| conformer | shape | energy above the lowest (kJ/mol) |
| --- | --- | --- |
| 1 | C1-S2-C4-C5 117°; C4-C5-C6-C7 177°; C6-C7-C8-C9 -179°; C8-C9-O10-C11 156°; C9-O10-C11-C12 151° | 0.00 |
| 2 | C1-S2-C4-C5 118°; C4-C5-C6-C7 178°; C6-C7-C8-C9 180°; C8-C9-O10-C11 -1°; C9-O10-C11-C12 -88° | 0.29 |
| 3 | C1-S2-C4-C5 121°; C4-C5-C6-C7 168°; C6-C7-C8-C9 -39°; C8-C9-O10-C11 -158°; C9-O10-C11-C12 29° | 2.44 |
| 4 | C1-S2-C4-C5 -123°; C4-C5-C6-C7 179°; C6-C7-C8-C9 -178°; C8-C9-O10-C11 159°; C9-O10-C11-C12 -31° | 6.52 |